Electron affinities of radicals (calculated, gas phase, 298.15 K, ±2 kJ/mol)

| radical | anion | electron affinity (kJ/mol) |
| --- | --- | --- |
| COc1cc([N]C(C)=O)ccn1 | COc1cc([N-]C(C)=O)ccn1 | 300.5 |
| [CH2]C(=O)Nc1ccnc(OC)c1 | [CH2-]C(=O)Nc1ccnc(OC)c1 | 211.2 |
| C=C([O])CC(F)F | C=C([O-])CC(F)F | 218.7 |
| CC(CCl)CC[NH] | CC(CCl)CC[NH-] | 98.8 |